# Computed conformers (gas phase, atoms numbered as in the SMILES, hydrogens last, ±0.4 kJ/mol)

## Br[SiH2]OCC1CC1

conformer: shape, energy above the lowest (kJ/mol)
1: Br1-Si2-O3-C4 -61°; Si2-O3-C4-C5 172°; O3-C4-C5-C6 -151°, 0.00
2: Br1-Si2-O3-C4 -63°; Si2-O3-C4-C5 -167°; O3-C4-C5-C6 83°, 0.24
3: Br1-Si2-O3-C4 -62°; Si2-O3-C4-C5 175°; O3-C4-C5-C6 35°, 1.90
4: Br1-Si2-O3-C4 -179°; Si2-O3-C4-C5 180°; O3-C4-C5-C6 83°, 10.65
5: Br1-Si2-O3-C4 -180°; Si2-O3-C4-C5 179°; O3-C4-C5-C6 -36°, 11.04

16
Br[SiH2]OCC1CC1 conformer 1, 0.00 kJ/mol
Br 0.7834 -3.5341 -0.6113
Si -0.6929 -2.2312 -1.6262
O -0.4857 -0.6895 -1.1811
C -0.6097 -0.2254 0.1648
C -0.1634 1.1963 0.2451
C 0.4087 1.6839 1.5463
C 1.3048 1.4763 0.3571
H -0.4615 -2.3003 -3.0689
H -2.0136 -2.7472 -1.2345
H 0.0104 -0.8411 0.8230
H -1.6514 -0.3267 0.4809
H -0.7558 1.8968 -0.3264
H 0.1861 2.6954 1.8471
H 0.4802 0.9748 2.3581
H 1.6934 2.3487 -0.1439
H 1.9669 0.6232 0.3696

16
Br[SiH2]OCC1CC1 conformer 2, 0.24 kJ/mol
Br -3.3680 0.7720 -2.2795
Si -2.4939 -0.8257 -1.0202
O -1.4271 -0.2139 0.0318
C -0.2230 0.4408 -0.3719
C 0.6760 0.6097 0.8075
C 1.5526 -0.5357 1.2144
C 2.1563 0.6762 0.5601
H -1.8458 -1.7602 -1.9536
H -3.5687 -1.4431 -0.2434
H -0.4792 1.4076 -0.8104
H 0.2856 -0.1572 -1.1362
H 0.2800 1.2317 1.5976
H 1.7339 -0.6876 2.2666
H 1.4840 -1.4404 0.6283
H 2.7401 1.3477 1.1693
H 2.4970 0.5781 -0.4604

16
Br[SiH2]OCC1CC1 conformer 3, 1.90 kJ/mol
Br 2.2452 -3.0992 -0.1431
Si 2.4071 -0.9466 0.3414
O 0.9542 -0.2358 0.2720
C 0.1705 -0.1560 -0.9163
C -1.1674 0.4517 -0.6043
C -1.2927 1.5225 0.4365
C -1.8518 0.1468 0.6931
H 3.3387 -0.3794 -0.6449
H 2.8814 -0.8123 1.7187
H 0.6995 0.4539 -1.6539
H 0.0381 -1.1594 -1.3293
H -1.8007 0.5456 -1.4763
H -1.9854 2.3286 0.2516
H -0.3976 1.7903 0.9761
H -1.3161 -0.4712 1.3968
H -2.9231 0.0206 0.6820

16
Br[SiH2]OCC1CC1 conformer 4, 10.65 kJ/mol
Br -1.4833 2.4021 3.4269
Si -0.1839 0.7829 2.7206
O -0.5493 0.5293 1.1593
C 0.0975 -0.4817 0.3853
C -0.4553 -0.4784 -1.0012
C 0.0856 0.5090 -1.9896
C 0.4330 -0.9483 -2.1183
H 1.2160 1.2086 2.8807
H -0.4482 -0.4139 3.5360
H -0.0573 -1.4561 0.8581
H 1.1746 -0.2875 0.3483
H -1.5064 -0.7190 -1.0727
H -0.5995 0.9323 -2.7069
H 0.8565 1.1815 -1.6431
H -0.0193 -1.5127 -2.9184
H 1.4393 -1.2482 -1.8651

## Br[SiH2]OCc1cccs1

1: Br1-Si2-O3-C4 55°; Si2-O3-C4-C5 55°; O3-C4-C5-C6 79°, 0.00
2: Br1-Si2-O3-C4 -83°; Si2-O3-C4-C5 58°; O3-C4-C5-C6 78°, 3.63
3: Br1-Si2-O3-C4 81°; Si2-O3-C4-C5 -55°; O3-C4-C5-C6 -77°, 3.64
4: Br1-Si2-O3-C4 -61°; Si2-O3-C4-C5 177°; O3-C4-C5-C6 113°, 4.15
5: Br1-Si2-O3-C4 59°; Si2-O3-C4-C5 -119°; O3-C4-C5-C6 99°, 4.28

16
Br[SiH2]OCc1cccs1 conformer 1, 0.00 kJ/mol
Br -3.5316 -0.5613 0.8100
Si -2.3783 0.6165 -0.6702
O -1.3376 1.6000 0.0939
C -0.3588 1.1968 1.0526
C 0.5544 0.1313 0.5411
C 1.6271 0.2831 -0.2966
C 2.2414 -0.9499 -0.6368
C 1.6203 -2.0174 -0.0494
S 0.2959 -1.5274 0.9108
H -3.3024 1.4878 -1.3969
H -1.7168 -0.3592 -1.5452
H 0.2158 2.0902 1.2864
H -0.8664 0.8658 1.9601
H 1.9570 1.2475 -0.6538
H 3.1024 -1.0437 -1.2798
H 1.8774 -3.0601 -0.1261

16
Br[SiH2]OCc1cccs1 conformer 2, 3.63 kJ/mol
Br 1.7849 -2.0714 0.7885
Si -0.1387 -1.8012 1.8408
O -1.3489 -1.3685 0.8476
C -1.6362 -0.0408 0.4041
C -0.4901 0.5972 -0.3072
C -0.0829 0.3887 -1.5970
C 1.1159 1.0779 -1.9144
C 1.5974 1.7981 -0.8566
S 0.5961 1.6426 0.5174
H 0.0818 -0.7730 2.8702
H -0.5095 -3.1024 2.3983
H -1.9393 0.5648 1.2604
H -2.4860 -0.1280 -0.2689
H -0.6189 -0.2486 -2.2841
H 1.5976 1.0466 -2.8790
H 2.4768 2.4181 -0.8200

16
Br[SiH2]OCc1cccs1 conformer 3, 3.64 kJ/mol
Br -0.9140 -0.8497 2.5075
Si -2.2473 -0.9664 0.7494
O -2.0680 0.2835 -0.2722
C -1.0527 0.4259 -1.2674
C 0.3276 0.3130 -0.7115
C 1.0221 1.2572 -0.0052
C 2.2649 0.7774 0.4818
C 2.4911 -0.5258 0.1346
S 1.2004 -1.1653 -0.7820
H -1.9446 -2.2409 0.0792
H -3.6220 -0.8903 1.2447
H -1.2127 -0.3170 -2.0508
H -1.1950 1.4136 -1.7003
H 0.6400 2.2513 0.1737
H 2.9596 1.3668 1.0595
H 3.3507 -1.1335 0.3589

16
Br[SiH2]OCc1cccs1 conformer 4, 4.15 kJ/mol
Br 2.9114 -2.5190 -2.0345
Si 1.6740 -0.7837 -2.6280
O 0.9628 -0.1220 -1.3293
C 0.0414 -0.8185 -0.4898
C -0.3666 0.0504 0.6474
C -1.6045 0.5782 0.8881
C -1.6502 1.3626 2.0726
C -0.4402 1.4136 2.7032
S 0.7505 0.5120 1.8690
H 0.6831 -1.3025 -3.5832
H 2.5443 0.2399 -3.2048
H -0.8508 -1.0876 -1.0597
H 0.5113 -1.7368 -0.1306
H -2.4488 0.4094 0.2359
H -2.5326 1.8651 2.4361
H -0.1851 1.9388 3.6076